Conformers (calculated, isolated molecules, atoms numbered as in the SMILES, hydrogens last, ±0.4 kJ/mol)

**FC[C@H]1CC[C@H](C2CC2)CC1**

| conformer | shape | relative energy (kJ/mol) |
| --- | --- | --- |
| 1 | F1-C2-C3-C4 176°; C5-C6-C7-C8 153°; C2 on C3 equatorial; C7 on C6 equatorial | 0.00 |
| 2 | F1-C2-C3-C4 61°; C5-C6-C7-C8 -80°; C2 on C3 equatorial; C7 on C6 equatorial | 7.18 |
| 3 | F1-C2-C3-C4 60°; C5-C6-C7-C8 83°; C2 on C3 axial; C7 on C6 axial | 12.53 |
| 4 | F1-C2-C3-C4 -64°; C5-C6-C7-C8 83°; C2 on C3 axial; C7 on C6 axial | 17.28 |
| 5 | F1-C2-C3-C4 172°; C5-C6-C7-C8 81° | 25.47 |

**C[Si](C)(C)[C@@H](CC=O)Cc1cccs1**

| conformer | shape | relative energy (kJ/mol) |
| --- | --- | --- |
| 1 | C1-Si2-C5-C6 -101°; Si2-C5-C6-C7 64°; C5-C6-C7-O8 -7°; Si2-C5-C9-C10 176°; C5-C9-C10-C11 115° | 0.00 |
| 2 | C1-Si2-C5-C6 -77°; Si2-C5-C6-C7 -163°; C5-C6-C7-O8 8°; Si2-C5-C9-C10 60°; C5-C9-C10-C11 -118° | 1.60 |
| 3 | C1-Si2-C5-C6 166°; Si2-C5-C6-C7 -84°; C5-C6-C7-O8 -8°; Si2-C5-C9-C10 172°; C5-C9-C10-C11 -43° | 4.49 |
| 4 | C1-Si2-C5-C6 160°; Si2-C5-C6-C7 -84°; C5-C6-C7-O8 -10°; Si2-C5-C9-C10 62°; C5-C9-C10-C11 58° | 5.05 |
| 5 | C1-Si2-C5-C6 63°; Si2-C5-C6-C7 -151°; C5-C6-C7-O8 32°; Si2-C5-C9-C10 179°; C5-C9-C10-C11 95° | 5.50 |

**NC(=O)[C@H]1C=C[C@H](c2ccncc2)C=C1**

| conformer | shape | relative energy (kJ/mol) |
| --- | --- | --- |
| 1 | H16-N1-C2-O3 173°; N1-C2-C4-C5 -28°; C6-C7-C8-C9 -65° | 0.00 |
| 2 | H16-N1-C2-O3 -4°; N1-C2-C4-C5 86°; C6-C7-C8-C9 119° | 9.26 |